## Isomers (calculated, isolated molecules, 298.15 K)

### C9H8N2O4 (±1 kJ/mol)

| isomer | enthalpy above the lowest of these (kJ/mol) |
| --- | --- |
| NC(=O)[C@H]1O[C@@H]1c1ccc([N+](=O)[O-])cc1 | 0 |
| NC(=O)[C@H]1O[C@H]1c1ccc([N+](=O)[O-])cc1 | 6 |

### C10H19NO2Si (±1 kJ/mol)

| isomer | enthalpy above the lowest of these (kJ/mol) |
| --- | --- |
| C=C[C@H](N/C=C\C(=O)OC)[Si](C)(C)C | 0 |
| C=C[C@H](N/C=C/C(=O)OC)[Si](C)(C)C | 17 |

### C8H8N2O3 (±1 kJ/mol)

| isomer | enthalpy above the lowest of these (kJ/mol) |
| --- | --- |
| N#CC[C@H]1C(=O)NC(=O)[C@@H]1[C@H]1CO1 | 0 |
| N#CC[C@H]1C(=O)NC(=O)[C@@H]1[C@@H]1CO1 | 2 |
| N#CC[C@H]1C(=O)NC(=O)[C@H]1[C@H]1CO1 | 3 |
| N#CC[C@H]1C(=O)NC(=O)[C@H]1[C@@H]1CO1 | 9 |

### C8H13ClO2 (±0.9 kJ/mol)

| isomer | enthalpy above the lowest of these (kJ/mol) |
| --- | --- |
| CC(=O)[C@H]1CC[C@H](Cl)C[C@H]1O | 0 |
| CC(=O)[C@H]1CC[C@@H](Cl)C[C@@H]1O | 2 |
| CC(=O)[C@H]1CC[C@H](Cl)C[C@@H]1O | 2 |
| CC(=O)[C@H]1CC[C@@H](Cl)C[C@H]1O | 8 |

### C14H20O (±3 kJ/mol)

| isomer | enthalpy above the lowest of these (kJ/mol) |
| --- | --- |
| CC[C@H]1CCC[C@@H](Cc2ccccc2)O1 | 0 |
| CC(C)C[C@H](CC=O)Cc1ccccc1 | 22 |
| Cc1ccc(C[C@H](CO)C2CCC2)cc1 | 87 |

### C7H8N2O2S (±2 kJ/mol)

| isomer | enthalpy above the lowest of these (kJ/mol) |
| --- | --- |
| O=C(Nc1cccs1)N[C@H]1CO1 | 0 |
| NC(=O)C/C(=N\O)c1cccs1 | 0 |

### C13H25ClN2O3S (±1.3 kJ/mol)

| isomer | enthalpy above the lowest of these (kJ/mol) |
| --- | --- |
| CC[C@]1(Cl)CC[C@@]2([C@H](N)O)NC[C@](C)(S(C)(=O)=O)[C@H]2C1 | 0 |
| CC[C@]1(Cl)CC[C@]2([C@H](N)O)NC[C@](C)(S(C)(=O)=O)[C@@H]2C1 | 0 |
| CC[C@]1(Cl)CC[C@]2([C@@H](N)O)NC[C@](C)(S(C)(=O)=O)[C@H]2C1 | 17 |
| CC[C@]1(Cl)CC[C@]2([C@H](N)O)NC[C@@](C)(S(C)(=O)=O)[C@H]2C1 | 23 |

### C16H21N3O3S (±1.4 kJ/mol)

| isomer | enthalpy above the lowest of these (kJ/mol) |
| --- | --- |
| CC(=O)N(N)C(=O)c1cccc(C(=O)[C@H]2CCS[C@@H](CN)C2)c1 | 0 |
| CC(=O)N(N)C(=O)c1cccc(C(=O)[C@H]2CCS[C@H](CN)C2)c1 | 2 |